# Conformers of NC(=O)/C=C/C=C\O, computed (isolated molecules, atoms numbered as in the SMILES, hydrogens last, ±0.1 kcal/mol)

conformer: shape | relative energy (kcal/mol)
- 1: H9-N1-C2-O3 -177°; N1-C2-C4-C5 180°; C4-C5-C6-C7 179°; C6-C7-O8-H15 0° | 0.00
- 2: H9-N1-C2-O3 -171°; N1-C2-C4-C5 179°; C4-C5-C6-C7 180°; C6-C7-O8-H15 179° | 1.26
- 3: H9-N1-C2-O3 -9°; N1-C2-C4-C5 -176°; C4-C5-C6-C7 35°; C6-C7-O8-H15 7° | 2.03
- 4: H9-N1-C2-O3 10°; N1-C2-C4-C5 -17°; C4-C5-C6-C7 180°; C6-C7-O8-H15 -178° | 2.04